## Reaction enthalpies from bond strengths (calculated, isolated molecules, 298.15 K, bond dissociation enthalpies in kcal/mol, machine-learned potential, ±0.6 kcal/mol)

NC(=O)CC(S)C(=O)NCC=O + C (methane) → CCC(N)=O + O=CCNC(=O)CS; broken C-C in NC(=O)CC(S)C(=O)NCC=O 74.0, C-H in C (methane) 104.7; formed C-C in CCC(N)=O 86.6, C-H in O=CCNC(=O)CS 85.3; ΔH 178.7 - 171.9 = 6.8 kcal/mol

CCCC(=O)c1cccc(Cc2ccccc2)c1 + Cl (hydrogen chloride) → CCCC(=O)c1cccc(Cl)c1 + Cc1ccccc1 (toluene); broken C-C in CCCC(=O)c1cccc(Cc2ccccc2)c1 91.0, Cl-H in Cl (hydrogen chloride) 103.0; formed C-Cl in CCCC(=O)c1cccc(Cl)c1 96.5, C-H in Cc1ccccc1 (toluene) 89.5; ΔH 194.0 - 186.0 = 8.0 kcal/mol

CC(=O)CCC(C)N + F (hydrogen fluoride) → CC(=O)CCF + CCN (ethylamine); broken C-C in CC(=O)CCC(C)N 84.0, F-H in F (hydrogen fluoride) 136.3; formed C-F in CC(=O)CCF 112.4, C-H in CCN (ethylamine) 91.7; ΔH 220.3 - 204.1 = 16.2 kcal/mol

C#Cc1ccc2nc(S)[nH]c2c1 + F (hydrogen fluoride) → C#CF (fluoroacetylene) + Sc1nc2ccccc2[nH]1; broken C-C in C#Cc1ccc2nc(S)[nH]c2c1 140.4, F-H in F (hydrogen fluoride) 136.3; formed C-F in C#CF (fluoroacetylene) 129.6, C-H in Sc1nc2ccccc2[nH]1 113.2; ΔH 276.7 - 242.8 = 33.9 kcal/mol